## Bond dissociation enthalpies, calculated (isolated molecules, 298.15 K, from a machine-learned potential, ±0.5 kcal/mol)

### CCNC(=O)C(N)OC

bond	radicals formed	bond dissociation enthalpy (kcal/mol)
C-O	CCNC(=O)[CH]N + methoxy radical (C[O])	77.8
C-N	CCNC(=O)[CH]OC + amino radical ([NH2])	81.0
C-O	CCNC(=O)C(N)[O] + methyl radical ([CH3])	81.7
C-C	methyl radical ([CH3]) + [CH2]NC(=O)C(N)OC	83.2
C-C	CCN[C]=O + CO[CH]N	83.7
C-H	CCNC(=O)[C](N)OC + hydrogen atom ([H])	84.9
C-H	C[CH]NC(=O)C(N)OC + hydrogen atom ([H])	93.7
C-H	[CH2]OC(N)C(=O)NCC + hydrogen atom ([H])	97.4
C-N	ethyl radical ([CH2]C) + COC(N)C([NH])=O	98.6
C-N	CC[NH] + COC(N)[C]=O	99.2
N-H	CCNC(=O)C([NH])OC + hydrogen atom ([H])	100.0
C-H	[CH2]CNC(=O)C(N)OC + hydrogen atom ([H])	102.2
N-H	CC[N]C(=O)C(N)OC + hydrogen atom ([H])	110.3

### CCNC(=O)C(N)SC

bond	radicals formed	bond dissociation enthalpy (kcal/mol)
C-S	CCNC(=O)[CH]N + C[S]	61.9
C-S	CCNC(=O)C(N)[S] + methyl radical ([CH3])	76.0
C-N	CCNC(=O)[CH]SC + amino radical ([NH2])	77.1
C-C	CCN[C]=O + CS[CH]N	79.6
C-H	CCNC(=O)[C](N)SC + hydrogen atom ([H])	79.6
C-C	methyl radical ([CH3]) + [CH2]NC(=O)C(N)SC	84.0
C-H	C[CH]NC(=O)C(N)SC + hydrogen atom ([H])	92.5
C-H	[CH2]SC(N)C(=O)NCC + hydrogen atom ([H])	95.0
C-N	ethyl radical ([CH2]C) + CSC(N)C([NH])=O	96.4
C-N	CC[NH] + CSC(N)[C]=O	99.2
N-H	CCNC(=O)C([NH])SC + hydrogen atom ([H])	100.2
C-H	[CH2]CNC(=O)C(N)SC + hydrogen atom ([H])	102.2
N-H	CC[N]C(=O)C(N)SC + hydrogen atom ([H])	108.0

### CNC(=O)C(N)B(O)O

bond	radicals formed	bond dissociation enthalpy (kcal/mol)
C-C	CN[C]=O + N[CH]B(O)O	78.3
C-H	CNC(=O)[C](N)B(O)O + hydrogen atom ([H])	79.0
C-N	CNC(=O)[CH]B(O)O + amino radical ([NH2])	83.1
C-B	CNC(=O)[CH]N + O[B]O	93.0
C-H	[CH2]NC(=O)C(N)B(O)O + hydrogen atom ([H])	93.5
N-H	CNC(=O)C([NH])B(O)O + hydrogen atom ([H])	98.4
C-N	methyl radical ([CH3]) + [NH]C(=O)C(N)B(O)O	99.0
C-N	C[NH] + NC([C]=O)B(O)O	102.6
N-H	C[N]C(=O)C(N)B(O)O + hydrogen atom ([H])	111.5
O-H	CNC(=O)C(N)B([O])O + hydrogen atom ([H])	124.9
B-O	CNC(=O)C(N)[B]O + hydroxyl radical ([OH])	157.8

### CNC(=O)C(N)C(=O)O

bond	radicals formed	bond dissociation enthalpy (kcal/mol)
C-C	CN[C]=O + N[CH]C(=O)O	73.0
C-H	CNC(=O)[C](N)C(=O)O + hydrogen atom ([H])	75.2
C-C	CNC(=O)[CH]N + O=[C]O	79.7
C-N	CNC(=O)[CH]C(=O)O + amino radical ([NH2])	83.4
C-H	[CH2]NC(=O)C(N)C(=O)O + hydrogen atom ([H])	94.0
C-N	methyl radical ([CH3]) + [NH]C(=O)C(N)C(=O)O	98.7
N-H	CNC(=O)C([NH])C(=O)O + hydrogen atom ([H])	101.3
C-N	C[NH] + NC([C]=O)C(=O)O	104.5
N-H	C[N]C(=O)C(N)C(=O)O + hydrogen atom ([H])	111.2
O-H	CNC(=O)C(N)C([O])=O + hydrogen atom ([H])	114.7
C-O	CNC(=O)C(N)[C]=O + hydroxyl radical ([OH])	114.7